# Conformers, calculated (gas phase, atoms numbered as in the SMILES, hydrogens last, from a machine-learned potential, ±0.4 kJ/mol)

## Nc1nc2ccccc2nc1B(O)O

| conformer | shape | ΔE (kJ/mol) |
| --- | --- | --- |
| 1 | H15-N1-C2-N3 -170°; N10-C11-B12-O13 178°; C11-B12-O13-H21 -180°; C11-B12-O14-H22 0°; hydrogen bond N1-H···O13 2.07 Å; hydrogen bond O14-H···N10 2.20 Å | 0.00 |
| 2 | H15-N1-C2-N3 132°; N10-C11-B12-O13 -15°; C11-B12-O13-H21 3°; C11-B12-O14-H22 -6°; hydrogen bond O13-H···N10 2.27 Å | 21.05 |

## COC(CCO)(Cc1ccccc1)OC

| conformer | shape | ΔE (kJ/mol) |
| --- | --- | --- |
| 1 | C1-O2-C3-C4 -180°; O2-C3-C4-C5 -60°; C3-C4-C5-O6 72°; C4-C5-O6-H23 -43°; O2-C3-C7-C8 167°; hydrogen bond O6-H···O2 1.97 Å | 0.00 |
| 2 | C1-O2-C3-C4 172°; O2-C3-C4-C5 36°; C3-C4-C5-O6 -75°; C4-C5-O6-H23 58°; O2-C3-C7-C8 -67°; hydrogen bond O6-H···O2 1.99 Å | 7.62 |
| 3 | C1-O2-C3-C4 57°; O2-C3-C4-C5 -175°; C3-C4-C5-O6 -67°; C4-C5-O6-H23 -53°; O2-C3-C7-C8 -73° | 9.29 |
| 4 | C1-O2-C3-C4 19°; O2-C3-C4-C5 180°; C3-C4-C5-O6 67°; C4-C5-O6-H23 -52°; O2-C3-C7-C8 -73°; hydrogen bond O6-H···O14 2.00 Å | 15.13 |
| 5 | C1-O2-C3-C4 169°; O2-C3-C4-C5 -61°; C3-C4-C5-O6 74°; C4-C5-O6-H23 -46°; O2-C3-C7-C8 -62°; hydrogen bond O6-H···O2 2.00 Å | 15.80 |

## N#Cc1ccc(CC(=O)/N=C\c2ccco2)cc1

| conformer | shape | ΔE (kJ/mol) |
| --- | --- | --- |
| 1 | C5-C6-C7-C8 86°; C6-C7-C8-O9 -102°; C7-C8-N10-C11 -103°; N10-C11-C12-C13 -19° | 0.00 |
| 2 | C5-C6-C7-C8 90°; C6-C7-C8-O9 97°; C7-C8-N10-C11 102°; N10-C11-C12-C13 20° | 0.03 |
| 3 | C5-C6-C7-C8 109°; C6-C7-C8-O9 33°; C7-C8-N10-C11 94°; N10-C11-C12-C13 10° | 4.99 |

## C[C@@H](O)c1ccco1

| conformer | shape | ΔE (kJ/mol) |
| --- | --- | --- |
| 1 | C1-C2-O3-H13 173°; C1-C2-C4-C5 -3° | 0.00 |
| 2 | C1-C2-O3-H13 68°; C1-C2-C4-C5 120° | 2.32 |
| 3 | C1-C2-O3-H13 -54°; C1-C2-C4-C5 -117° | 5.95 |

## C#C[C@@H]1CCC[C@H]1C=C

| conformer | shape | ΔE (kJ/mol) |
| --- | --- | --- |
| 1 | C6-C7-C8-C9 -123° | 0.00 |
| 2 | C6-C7-C8-C9 -6° | 0.97 |
| 3 | C6-C7-C8-C9 121° | 3.51 |
| 4 | C6-C7-C8-C9 115° | 6.13 |

## c1ccc(C[C@@H]2N[C@@H]2[C@@H]2CO2)cc1

| conformer | shape | ΔE (kJ/mol) |
| --- | --- | --- |
| 1 | C3-C4-C5-C6 73°; C4-C5-C6-N7 153°; N7-C8-C9-C10 50° | 0.00 |
| 2 | C3-C4-C5-C6 77°; C4-C5-C6-N7 155°; N7-C8-C9-C10 48° | 0.06 |
| 3 | C3-C4-C5-C6 80°; C4-C5-C6-N7 153°; N7-C8-C9-C10 36° | 2.10 |
| 4 | C3-C4-C5-C6 96°; C4-C5-C6-N7 -76°; N7-C8-C9-C10 53° | 4.00 |
| 5 | C3-C4-C5-C6 72°; C4-C5-C6-N7 152°; N7-C8-C9-C10 179° | 4.00 |